Reaction enthalpies from bond strengths (computed, isolated molecules, 298.15 K, bond dissociation enthalpies in kJ/mol, machine-learned potential, ±2 kJ/mol):

CCc1ncc(OC(C)=O)cn1 + hydrogen ([H][H]) → CC(=O)Oc1cncnc1 + ethane (CC); broken C-C in CCc1ncc(OC(C)=O)cn1 428, H-H in hydrogen ([H][H]) 435; formed C-H in CC(=O)Oc1cncnc1 460, C-H in ethane (CC) 423; ΔH 863 - 883 = -20 kJ/mol